Conformers (calculated, isolated molecules, atoms numbered as in the SMILES, hydrogens last, ±0.1 kcal/mol)

**CC#C[C@@H]1C(=O)NC(=O)[C@@H]1Br**

conformer,shape,relative energy (kcal/mol)
1,differs in other angles,0.00
2,differs in other angles,0.96

**CC#C[C@@H]1C(=O)NC(=O)[C@@H]1C(N)=O**

conformer,shape,relative energy (kcal/mol)
1,C8-C10-C11-N12 13°; C10-C11-N12-H20 5°; hydrogen bond N12-H···O9 2.02 Å,0.00
2,C8-C10-C11-N12 116°; C10-C11-N12-H20 -172°,2.33

**CC#C[C@@H]1C(=O)NC(=O)[C@H]1C(N)=O**

conformer,shape,relative energy (kcal/mol)
1,C8-C10-C11-N12 -52°; C10-C11-N12-H20 20°; hydrogen bond N12-H···O9 2.12 Å,0.00
2,C8-C10-C11-N12 -53°; C10-C11-N12-H20 174°; hydrogen bond N12-H···O9 2.13 Å,0.00
3,C8-C10-C11-N12 -53°; C10-C11-N12-H20 20°; hydrogen bond N12-H···O9 2.14 Å,0.01

**CC#C[C@@H]1C(=O)NC(=O)[C@@H]1Cl**

conformer,shape,relative energy (kcal/mol)
1,differs in other angles,0.00
2,differs in other angles,0.54

**CC#C[C@@H]1C(=O)NC(=O)[C@@H]1OC**

conformer,shape,relative energy (kcal/mol)
1,C8-C10-O11-C12 78°,0.00
2,C8-C10-O11-C12 79°,0.39
3,C8-C10-O11-C12 169°,0.63
4,C8-C10-O11-C12 -51°,1.10
5,C8-C10-O11-C12 -38°,1.87

**CC#C[C@@H]1C(=O)NC(=O)[C@@H]1OC(C)=O**

conformer,shape,relative energy (kcal/mol)
1,C8-C10-O11-C12 169°; C10-O11-C12-C13 177°,0.00
2,C8-C10-O11-C12 169°; C10-O11-C12-C13 178°,0.05
3,C8-C10-O11-C12 105°; C10-O11-C12-C13 -175°,1.32